**Calculated bonds broken and formed (isolated molecules, 298.15 K, bond dissociation enthalpies in kJ/mol, machine-learned potential, ±3 kJ/mol)**

CC(=O)Oc1ccc2ccc(C(C)=O)cc2n1 + hydrogen ([H][H]) -> CC(=O)Oc1ccc2ccc(C=O)cc2n1 + methane (C)
Broken: C-C in CC(=O)Oc1ccc2ccc(C(C)=O)cc2n1 358.5, H-H in hydrogen ([H][H]) 435.4
Formed: C-H in CC(=O)Oc1ccc2ccc(C=O)cc2n1 382.6, C-H in methane (C) 438.0
ΔH = 793.9 - 820.6 = -26.7 kJ/mol

CC(=O)Oc1ccc2ccc(C(N)=O)nc2c1 + chlorine (ClCl) -> NC(=O)Cl + CC(=O)Oc1ccc2ccc(Cl)nc2c1
Broken: C-C in CC(=O)Oc1ccc2ccc(C(N)=O)nc2c1 414.1, Cl-Cl in chlorine (ClCl) 242.0
Formed: C-Cl in NC(=O)Cl 353.2, C-Cl in CC(=O)Oc1ccc2ccc(Cl)nc2c1 386.8
ΔH = 656.1 - 740.0 = -83.9 kJ/mol